**Calculated reaction energies (isolated molecules, 298.15 K, machine-learned potential, ±2 kJ/mol)**

| reaction | type | reaction enthalpy (kJ/mol) | ΔG (kJ/mol) | log10 K |
| --- | --- | --- | --- | --- |
| CSCC(F)C=O + hydrogen cyanide (C#N) ⇌ CSCC(F)C(O)C#N | addition of hydrogen cyanide to the carbonyl group | -63.0 | -15.5 | 2.7 |
| CSCC(F)C=O + methane (C) ⇌ formaldehyde (C=O) + CSCC(C)F | exchange of groups with methane | 24.6 | 19.8 | -3.5 |
| N#CC(C=O)CF + methane (C) ⇌ acetonitrile (CC#N) + O=CCCF | exchange of groups with methane | -14.5 | -18.7 | 3.3 |
| N#CC(C=O)CF + hydrogen ([H][H]) ⇌ N#CC(CO)CF | hydrogenation of the C=O bond | -93.7 | -55.3 | 9.7 |